Proton affinities (computed, gas phase, 298.15 K, machine-learned potential, ±0.5 kcal/mol):

CC(=O)OCOCN

ion formed: atom; proton affinity (kcal/mol)
- CC(=O)OCOC[NH3+]: N; 222.4

CC(=O)OCOCS

- CC(=[OH+])OCOCS: O; 199.9
- CC(=O)OC[OH+]CS: O; 193.0
- CC(=O)OCOC[SH2+]: S; 191.7

CC(C)(C)COCC#N

- CC(C)(C)COCC#[NH+]: N; 186.7
- CC(C)(C)C[OH+]CC#N: O; 183.1

CC(C)(C)COCCO

- CC(C)(C)C[OH+]CCO: O; 204.4

CC(C)(C)COCCl

- CC(C)(C)C[OH+]CCl: O; 186.1

CC(C)(C)COCN

- CC(C)(C)COC[NH3+]: N; 214.0

CC(C)(C)COCS

- CC(C)(C)C[OH+]CS: O; 195.7
- CC(C)(C)COC[SH2+]: S; 190.2

CC(C)COCC#N

- CC(C)COCC#[NH+]: N; 186.6
- CC(C)C[OH+]CC#N: O; 181.7

CC(C)COCC(=O)O

- CC(C)C[OH+]CC(=O)O: O; 199.1
- CC(C)COCC(O)=[OH+]: O; 198.4
- CC(C)COCC(=O)[OH2+]: O; 178.6

CC(C)COCC(F)F

- CC(C)C[OH+]CC(F)F: O; 191.1

CC(C)COCC(N)=O

- CC(C)COCC(N)=[OH+]: O; 212.0

CC(C)COCC1CC1

- CC(C)C[OH+]CC1CC1: O; 203.8